## Calculated isomers of C7H12N2O2 (isolated molecules, 298.15 K, machine-learned potential, ±0.009 eV)

isomer: relative enthalpy (eV)
- CC(=O)N[C@H]1C[C@@]1(C)C(N)=O: 0.000
- CC(=O)N[C@H]1C[C@]1(C)C(N)=O: 0.020